Distorted molecules: calculated positions (Å) and forces (kcal/mol/Å, ±0.2); atoms in the order of the SMILES, hydrogens last

OB(O)/C=C/c1cccc(-c2ccc(F)cc2)c1:

Energy above the relaxed shape: 13.7 kcal/mol

Positions:
O1 1.855 -5.164 1.300
B2 2.159 -3.893 1.696
O3 3.128 -3.784 2.654
C4 1.466 -2.652 1.173
C5 0.551 -2.769 0.170
C6 -0.266 -1.735 -0.501
C7 -1.223 -2.057 -1.462
C8 -1.904 -1.061 -2.120
C9 -1.757 0.279 -1.769
C10 -0.828 0.635 -0.778
C11 -0.682 2.044 -0.433
C12 -0.501 2.408 0.905
C13 -0.319 3.777 1.283
C14 -0.320 4.680 0.264
F15 -0.164 6.015 0.593
C16 -0.546 4.418 -1.040
C17 -0.648 3.074 -1.390
C18 -0.125 -0.357 -0.088
H19 2.355 -5.820 1.691
H20 3.346 -2.897 2.958
H21 1.674 -1.664 1.518
H22 0.230 -3.749 -0.187
H23 -1.317 -3.091 -1.764
H24 -2.613 -1.337 -2.884
H25 -2.346 1.045 -2.252
H26 -0.492 1.678 1.691
H27 -0.198 4.044 2.342
H28 -0.470 5.175 -1.816
H29 -0.843 2.771 -2.428
H30 0.609 -0.060 0.578

Forces:
O1 -41.7 52.6 -36.1
B2 16.8 -15.6 22.3
O3 11.4 0.5 9.5
C4 -36.6 -1.8 -45.0
C5 -17.8 -4.4 -0.9
C6 14.6 41.9 40.0
C7 26.4 -9.8 3.1
C8 -19.4 15.0 -3.7
C9 10.0 -14.4 0.2
C10 -12.8 -10.2 -0.9
C11 14.9 24.1 18.3
C12 6.3 38.1 7.0
C13 -3.0 -50.8 7.6
C14 -0.1 66.8 35.2
F15 -0.1 -21.2 -2.5
C16 12.6 -27.8 -42.3
C17 -23.5 -17.2 -14.8
C18 -33.3 -34.3 -64.4
H19 36.5 -41.9 29.6
H20 -5.2 -6.5 -6.2
H21 7.6 11.4 7.9
H22 13.8 -3.6 5.4
H23 -3.4 -0.3 0.3
H24 -2.2 0.7 -2.6
H25 0.1 -0.3 -1.5
H26 -2.8 -7.6 2.8
H27 -0.5 1.1 -17.7
H28 -5.0 -0.6 9.3
H29 8.2 9.0 9.3
H30 28.3 7.1 30.8

CC#CCN(C)C(C)=O:

Energy above the relaxed shape: 33.4 kcal/mol

Positions:
C1 2.639 -1.015 2.092
C2 1.955 -0.641 0.984
C3 1.231 -0.373 0.040
C4 0.376 0.137 -1.187
N5 -0.996 -0.102 -1.007
C6 -1.438 -1.424 -1.021
C7 -1.765 0.889 -0.269
C8 -1.126 2.297 -0.085
O9 -2.849 0.613 0.058
H10 2.662 -0.216 2.835
H11 3.637 -1.307 1.784
H12 2.206 -1.948 2.551
H13 0.702 -0.572 -2.078
H14 0.683 1.042 -1.440
H15 -1.125 -2.025 -0.165
H16 -1.235 -1.802 -1.958
H17 -2.537 -1.373 -0.939
H18 -0.226 2.067 0.519
H19 -0.857 2.669 -1.016
H20 -1.828 2.847 0.431

Forces:
C1 41.6 -50.1 80.3
C2 -81.4 30.7 -99.8
C3 -6.2 22.2 -23.3
C4 44.3 -168.6 16.7
N5 -13.0 96.0 31.6
C6 -57.6 -2.0 39.6
C7 87.5 -2.7 -58.7
C8 26.4 -93.3 19.7
O9 -84.4 -11.3 36.7
H10 5.5 -5.1 2.1
H11 11.0 3.4 8.6
H12 6.0 22.4 -5.6
H13 -9.6 32.7 36.4
H14 18.1 95.4 -20.1
H15 11.4 -3.2 -5.5
H16 17.3 -33.3 -40.1
H17 9.0 -3.2 -1.2
H18 -7.8 16.6 -5.1
H19 10.9 21.6 -35.2
H20 -28.9 31.9 22.8

N[C@H](O)CC(=O)CC=O:

Energy above the relaxed shape: 208.8 kcal/mol

Positions:
N1 -0.425 -1.684 -2.392
C2 -0.713 -0.589 -1.348
O3 -1.551 0.263 -2.143
C4 0.280 -0.264 -0.430
C5 -0.220 0.872 0.534
O6 -1.295 1.165 0.590
C7 0.784 1.307 1.516
C8 0.790 0.247 2.659
O9 0.191 -0.914 2.686
H10 0.485 -1.088 -2.896
H11 -1.005 -1.886 -2.910
H12 -1.600 -1.303 -0.726
H13 -1.791 0.790 -1.469
H14 1.182 0.360 -1.055
H15 0.767 -1.112 0.068
H16 1.553 1.302 1.422
H17 0.401 2.195 2.048
H18 1.593 0.487 3.476

Forces:
N1 454.8 188.1 296.0
C2 -188.9 -198.1 -93.7
O3 71.1 -31.2 -29.6
C4 111.3 105.1 -5.0
C5 210.5 -111.0 -26.9
O6 -217.5 73.7 4.4
C7 -643.2 -12.3 162.3
C8 -26.3 -113.2 24.0
O9 59.3 132.0 -5.7
H10 -79.5 -65.6 19.4
H11 -318.3 -84.2 -273.7
H12 52.0 49.5 -18.2
H13 -56.1 89.4 70.2
H14 -41.4 -37.4 33.1
H15 -10.5 7.0 -3.8
H16 647.5 17.5 -116.5
H17 9.6 -1.1 -10.2
H18 -34.6 -8.4 -26.1

CC[C@H]1C=CCC[C@H]1OC(C)=O:

Energy above the relaxed shape: 13.0 kcal/mol

Positions:
C1 0.444 0.073 -2.853
C2 -0.733 -0.355 -1.987
C3 -1.028 0.708 -0.864
C4 -2.209 0.145 -0.032
C5 -2.290 0.167 1.299
C6 -1.180 0.665 2.177
C7 -0.164 1.478 1.384
C8 0.209 0.774 0.091
O9 0.722 -0.544 0.394
C10 2.028 -0.617 0.703
C11 2.429 -2.037 0.976
O12 2.766 0.335 0.742
H13 1.382 0.040 -2.300
H14 0.310 1.092 -3.218
H15 0.549 -0.580 -3.718
H16 -0.571 -1.362 -1.602
H17 -1.638 -0.395 -2.598
H18 -1.211 1.581 -1.237
H19 -3.051 -0.221 -0.611
H20 -3.189 -0.198 1.782
H21 -1.591 1.273 2.985
H22 -0.690 -0.186 2.656
H23 -0.597 2.446 1.117
H24 0.734 1.669 1.970
H25 0.994 1.323 -0.425
H26 2.235 -2.646 0.095
H27 3.482 -2.073 1.230
H28 1.830 -2.437 1.791

Forces:
C1 0.7 -2.3 -2.1
C2 -7.5 28.5 -2.7
C3 37.6 -194.6 84.8
C4 3.4 23.4 -16.3
C5 4.0 0.2 -1.1
C6 -1.7 2.3 0.2
C7 1.9 -0.6 0.6
C8 -7.1 20.8 -12.3
O9 -11.2 1.8 -7.0
C10 1.1 2.7 -1.1
C11 -0.2 -0.1 -0.2
O12 0.2 -1.1 0.3
H13 -0.1 0.0 0.0
H14 0.1 -0.2 -0.3
H15 0.8 -0.1 -0.8
H16 -1.4 5.5 7.8
H17 0.7 -2.2 -2.5
H18 -24.6 120.8 -52.3
H19 -0.2 -1.0 0.7
H20 1.2 -3.3 -0.1
H21 0.1 0.0 0.0
H22 -0.1 -0.2 -0.3
H23 0.3 -0.2 0.0
H24 -0.4 -0.1 0.6
H25 2.9 -0.2 3.4
H26 0.0 0.2 0.2
H27 -0.3 0.2 0.0
H28 -0.2 -0.2 0.3

Brc1cc(-c2cccs2)on1:

Energy above the relaxed shape: 212.5 kcal/mol

Positions:
Br1 -2.117 -2.834 3.344
C2 -1.160 -2.219 2.145
C3 -1.410 -0.714 1.260
C4 -0.111 -0.753 0.580
C5 0.189 0.193 -0.511
C6 1.229 0.359 -0.870
C7 1.258 1.627 -1.951
C8 0.221 2.414 -1.809
S9 -0.911 1.974 -0.587
O10 0.563 -1.710 0.820
N11 -0.091 -2.482 1.654
H12 -2.269 -0.093 1.491
H13 2.009 -0.381 -0.987
H14 2.031 1.551 -2.452
H15 0.240 3.386 -2.440

Forces:
Br1 -82.2 -68.6 107.0
C2 -12.8 241.6 -162.2
C3 74.7 -85.6 27.7
C4 -274.8 215.4 -27.1
C5 -478.1 -32.6 253.8
C6 465.1 131.2 -293.3
C7 -108.0 -80.6 163.7
C8 2.6 61.7 -27.8
S9 16.3 -54.8 -6.9
O10 101.0 -121.5 9.8
N11 134.8 -189.5 52.7
H12 11.9 7.9 -16.1
H13 7.1 3.8 11.0
H14 160.1 10.6 -123.4
H15 -17.7 -39.1 31.0

CC(=O)ON1C(=O)CC(=O)NC1=O:

Energy above the relaxed shape: 5.7 kcal/mol

Positions:
C1 1.653 1.802 2.417
C2 1.246 1.093 1.192
O3 1.844 0.888 0.152
O4 -0.081 0.658 1.343
N5 -0.555 -0.009 0.296
C6 -0.181 -1.348 0.169
O7 0.482 -1.902 1.047
C8 -0.713 -2.113 -0.991
C9 -1.138 -1.291 -2.190
O10 -1.370 -1.742 -3.300
N11 -1.309 0.064 -1.952
C12 -0.953 0.771 -0.824
O13 -1.014 1.971 -0.712
H14 1.499 1.161 3.301
H15 1.073 2.716 2.539
H16 2.683 2.097 2.296
H17 0.081 -2.823 -1.343
H18 -1.618 -2.677 -0.693
H19 -1.591 0.670 -2.712

Forces:
C1 4.4 2.2 11.1
C2 3.5 -16.3 -55.4
O3 -19.4 9.8 46.0
O4 13.1 18.8 30.5
N5 -12.6 -31.1 -55.5
C6 27.4 -20.7 56.2
O7 -21.8 22.4 -32.2
C8 2.8 -10.0 -29.0
C9 -8.5 -1.3 -26.6
O10 7.2 4.2 28.0
N11 3.6 8.0 6.4
C12 2.7 17.4 30.3
O13 -1.2 -12.9 -12.9
H14 3.1 7.2 -10.0
H15 -4.7 -3.6 -1.0
H16 7.1 -2.5 4.0
H17 -20.4 12.4 11.3
H18 13.3 2.9 0.8
H19 0.3 -6.7 -2.1